## Isomers (calculated, isolated molecules, 298.15 K, ±1 kJ/mol)

### C9H17NO2

isomer	enthalpy above the lowest of these (kJ/mol)
N[C@H]1C[C@H]2CCO[C@H](CO)C[C@@H]21	1
N[C@H]1C[C@H]2CCO[C@@H](CO)C[C@@H]21	0
N[C@H]1C[C@H]2CCO[C@@H](CO)C[C@H]21	1
N[C@H]1C[C@H]2CCO[C@H](CO)C[C@H]21	8

### C11H10BrNO3

isomer	enthalpy above the lowest of these (kJ/mol)
COc1ccc([C@H]2C(=O)NC(=O)[C@@H]2Br)cc1	0
COc1ccc([C@H]2C(=O)NC(=O)[C@H]2Br)cc1	4